## Bond dissociation enthalpy by substituent (calculated, gas phase, 298.15 K, from a machine-learned potential, ±2 kJ/mol)

substituent                molecule                    product                             bond dissociation enthalpy (kJ/mol)
4-(trifluoromethyl)phenyl  NCC(CCl)c1ccc(C(F)(F)F)cc1  [CH2]N + FC(F)(F)c1ccc([CH]CCl)cc1  295
cyano                      N#CC(CN)CCl                 N#C[CH]CCl + [CH2]N                 323
phenoxy                    NCC(CCl)Oc1ccccc1           [CH2]N + ClC[CH]Oc1ccccc1           330
carboxy                    NCC(CCl)C(=O)O              [CH2]N + O=C(O)[CH]CCl              331
hydroxy                    NCC(O)CCl                   [CH2]N + O[CH]CCl                   336
carboxymethyl              NCC(CCl)CC(=O)O             [CH2]N + O=C(O)C[CH]CCl             343
H                          NCCCCl                      [CH2]N + [CH2]CCl                   346

substituent  molecule                product                          bond dissociation enthalpy (kJ/mol)
methoxy      COC(O)C(=O)OCC=O        COC(O)C(=O)O[CH]C=O + [H]        373
phenyl       O=CCOC(=O)C(O)c1ccccc1  O=C[CH]OC(=O)C(O)c1ccccc1 + [H]  374
ethynyl      C#CC(O)C(=O)OCC=O       C#CC(O)C(=O)O[CH]C=O + [H]       375
carboxy      O=CCOC(=O)C(O)C(=O)O    O=C[CH]OC(=O)C(O)C(=O)O + [H]    378
chloro       O=CCOC(=O)C(O)Cl        O=C[CH]OC(=O)C(O)Cl + [H]        380
cyano        N#CC(O)C(=O)OCC=O       N#CC(O)C(=O)O[CH]C=O + [H]       382
isopropyl    CC(C)C(O)C(=O)OCC=O     CC(C)C(O)C(=O)O[CH]C=O + [H]     382
ethyl        CCC(O)C(=O)OCC=O        CCC(O)C(=O)O[CH]C=O + [H]        383